**Calculated electron affinities of radicals (gas phase, 298.15 K, machine-learned potential, ±0.8 kcal/mol)**

radical,anion,electron affinity (kcal/mol)
CCOc1nonc1[O],CCOc1nonc1[O-],69.8
CCOc1scc2c(OC(C[N]C(C)=O)OC)cc(O)c(CC)c12,CCOc1scc2c(OC(C[N-]C(C)=O)OC)cc(O)c(CC)c12,80.0
[CH2]C(=O)NCC(OC)Oc1cc(O)c(CC)c2c(OCC)scc12,[CH2-]C(=O)NCC(OC)Oc1cc(O)c(CC)c2c(OCC)scc12,53.2